Geometry, calculated (gas phase, Å, at the energy minimum)

24
C10H12F2
H 4.615 1.531 -2.221
C -4.533 -0.983 -0.137
H -5.422 -1.301 0.389
H 0.018 0.356 -1.560
C 4.911 1.367 -1.186
H -0.772 -0.474 1.325
C 0.189 0.154 -0.507
H -2.327 -0.224 -1.303
C 3.794 0.921 -0.321
H 2.366 0.944 -1.852
H 4.035 0.741 0.719
F 5.451 2.525 -0.712
H -4.625 -0.769 -1.193
C -3.214 -1.157 1.959
F 5.919 0.449 -1.175
H 1.609 0.118 1.047
C -3.355 -0.859 0.496
C -0.945 -0.275 0.273
H -2.859 -0.281 2.503
C -2.179 -0.430 -0.247
C 1.430 0.317 -0.004
C 2.555 0.750 -0.801
H -2.492 -1.958 2.125
H -4.168 -1.462 2.383
SMILES: C=C(C)/C=C/C=C/C=C/C(F)F

24
C10H12F2
C -2.465 2.053 -2.590
H -2.064 3.260 -0.821
F -3.882 3.581 -1.549
H 1.088 -2.543 -0.135
H 2.555 -0.069 2.415
H 2.463 -3.987 1.122
H 0.557 0.210 1.100
C -2.570 3.293 -1.782
H -1.772 0.124 -2.929
C 2.123 -0.981 2.830
H 3.190 -3.476 2.744
C -1.759 0.964 -2.244
H 2.766 -1.330 3.634
H -0.351 -1.174 -1.526
H 1.153 -0.718 3.254
C 1.161 -1.751 0.604
C -0.297 -0.368 -0.801
C -0.968 0.777 -1.046
C 0.502 -0.596 0.378
C 1.978 -2.036 1.774
H -3.017 2.073 -3.520
H -0.906 1.577 -0.319
F -2.066 4.350 -2.481
C 2.578 -3.232 1.888
SMILES: C=C(C)/C=C/C=C/C=C\C(F)F

24
C10H12F2
H 1.821 4.334 -1.211
C 2.488 3.513 -0.988
C -1.479 0.817 -0.206
C -2.344 -2.647 0.772
H -2.038 1.712 -0.454
H 3.960 1.456 -0.429
H 0.564 0.075 -0.019
C -0.040 0.942 -0.253
H 2.753 0.791 0.678
F -2.271 -4.936 0.320
H -0.050 2.962 -0.813
H -3.426 -2.603 0.774
H -0.526 -1.676 0.486
C -1.602 -1.574 0.468
C 2.919 1.156 -0.337
C -2.178 -0.294 0.115
H -3.260 -0.238 0.107
C 2.008 2.306 -0.649
C 0.568 2.101 -0.580
F -0.416 -3.979 0.982
C -1.764 -3.968 1.137
H 2.740 0.321 -1.015
H -1.979 -4.272 2.162
H 3.551 3.700 -1.048
SMILES: C=C(C)/C=C/C=C\C=C\C(F)F

36
C15H20O
H -2.950 2.813 -1.163
C 2.701 -4.365 -0.760
C -1.756 1.380 0.003
H -1.088 2.527 -2.812
H 2.074 -4.574 0.109
H 3.344 -0.494 -1.001
H 0.086 2.638 -1.496
H -1.291 -0.503 1.944
C -0.434 1.049 3.232
H 2.193 -4.710 -1.663
C -1.150 0.826 -1.329
O 3.016 -2.990 -0.844
H 0.459 -0.363 1.688
C -0.348 -1.536 -1.200
C -0.041 -0.180 -1.263
H -1.747 3.633 -0.150
H 0.349 -3.551 -1.009
H -0.864 0.626 4.137
C 1.971 -2.128 -0.980
H -2.331 1.942 2.602
H -1.039 3.158 2.640
H -2.663 0.875 0.343
H -1.967 0.414 -1.924
C -1.957 2.732 -0.724
C -0.443 0.184 1.952
H -1.384 -1.846 -1.256
H 1.594 1.220 -1.246
H 0.152 1.942 0.826
C -0.908 2.288 -1.767
C 2.302 -0.775 -1.053
C 0.636 -2.512 -1.056
C -1.261 2.107 2.468
C 1.308 0.179 -1.192
H 3.647 -4.884 -0.657
H 0.567 1.415 3.453
C -0.778 1.462 1.147
SMILES: COc1ccc([C@@H]2CC[C@@H]2C2CCC2)cc1